# Bond dissociation enthalpies, calculated (isolated molecules, 298.15 K, some bonds left out, from a machine-learned potential, ±0.02 eV)

## O=[N+]([O-])Cc1nnns1

bond,radicals formed,bond dissociation enthalpy (eV)
C-C,[CH2][N+](=O)[O-] + [c]1nnns1,4.481
C-H,O=[N+]([O-])[CH]c1nnns1 + hydrogen atom ([H]),3.834
C-N,O=[N+][O-] + [CH2]c1nnns1,1.990

## COCOCF

bond,radicals formed,bond dissociation enthalpy (eV)
C-O,methyl radical ([CH3]) + [O]COCF,3.605
C-O,methoxy radical (C[O]) + [CH2]OCF,3.903
C-O,[CH2]OC + [O]CF,3.754
C-O,COC[O] + [CH2]F,4.028
C-F,[CH2]OCOC + fluorine atom ([F]),5.031
C-H,[CH2]OCOCF + hydrogen atom ([H]),4.226
C-H,CO[CH]OCF + hydrogen atom ([H]),4.284
C-H,COCO[CH]F + hydrogen atom ([H]),4.353

## FCC=CCC(F)(F)F

bond,radicals formed,bond dissociation enthalpy (eV)
C-F,fluorine atom ([F]) + [CH2]C=CCC(F)(F)F,4.210
C-C,[CH2]F + [CH]=CCC(F)(F)F,4.448
C-C,[CH]=CCF + [CH2]C(F)(F)F,4.516
C-C,[CH2]C=CCF + F[C](F)F,3.736
C-F,FCC=CC[C](F)F + fluorine atom ([F]),5.540
C-H,F[CH]C=CCC(F)(F)F + hydrogen atom ([H]),3.665
C-H,FC[C]=CCC(F)(F)F + hydrogen atom ([H]),4.799
C-H,FCC=[C]CC(F)(F)F + hydrogen atom ([H]),4.804
C-H,FCC=C[CH]C(F)(F)F + hydrogen atom ([H]),3.861

## CSCC(CO)CO

bond,radicals formed,bond dissociation enthalpy (eV)
C-S,methyl radical ([CH3]) + OCC(CO)C[S],3.148
C-S,C[S] + [CH2]C(CO)CO,3.153
C-C,[CH2]SC + OC[CH]CO,3.558
C-C,CSC[CH]CO + [CH2]O,3.647
C-O,[CH2]C(CO)CSC + hydroxyl radical ([OH]),4.078
C-H,[CH2]SCC(CO)CO + hydrogen atom ([H]),4.012
C-H,CS[CH]C(CO)CO + hydrogen atom ([H]),4.004
C-H,CSC[C](CO)CO + hydrogen atom ([H]),4.266
C-H,CSCC([CH]O)CO + hydrogen atom ([H]),4.083
O-H,CSCC(C[O])CO + hydrogen atom ([H]),4.565

## Nc1ccc(S)o1

bond,radicals formed,bond dissociation enthalpy (eV)
C-N,amino radical ([NH2]) + Sc1cc[c]o1,4.829
C-S,Nc1cc[c]o1 + sulfanyl radical ([SH]),4.176
C-H,Nc1[c]cc(S)o1 + hydrogen atom ([H]),5.224
C-H,Nc1c[c]c(S)o1 + hydrogen atom ([H]),5.197
S-H,Nc1ccc([S])o1 + hydrogen atom ([H]),2.930